Deprotonation enthalpies, calculated (isolated molecules, 298.15 K, from a machine-learned potential, ±0.5 kcal/mol)

C=CCC(O)C=CF:

ion formed: atom; deprotonation enthalpy (kcal/mol)
C=CCC([O-])C=CF: O; 363.9

CC#CC(O)C=CCF:

CC#CC([O-])C=CCF: O; 364.5

CC#CC=CC(O)CF:

CC#CC=CC([O-])CF: O; 362.2

CC#CC=CC(O)S:

CC#CC=CC(O)[S-]: S; 340.3

CC(=O)C(O)C=CC=O:

CC(=O)[C-](O)C=CC=O: C; 325.7
[CH2-]C(=O)C(O)C=CC=O: C; 345.8
CC(=O)C([O-])C=CC=O: O; 354.0

CC(=O)CC(O)C=CF:

CC(=O)[CH-]C(O)C=CF: C; 352.5
[CH2-]C(=O)CC(O)C=CF: C; 352.8
CC(=O)CC([O-])C=CF: O; 358.0

CC(O)C=CC#N:

CC([O-])C=CC#N: O; 357.1

CC(O)C=CC=O:

CC([O-])C=CC=O: O; 360.7

CCC(O)C=C[N+](=O)[O-]:

CCC([O-])C=C[N+](=O)[O-]: O; 354.8

CCC=CC(O)C=O:

CCC=C[C-](O)C=O: C; 344.5
CCC=CC([O-])C=O: O; 361.8

CN(C)C(O)C=CCO:

CN(C)C([O-])C=CCO: O; 360.5